**Electron affinities of radicals (calculated, isolated molecules, 298.15 K, ±0.6 kcal/mol)**

radical: anion, electron affinity (kcal/mol)
[CH2]C(=O)NCNC(=O)OCC(N)=O: [CH2-]C(=O)NCNC(=O)OCC(N)=O, 56.0
CC(=O)[N]CNC(=O)OCC(N)=O: CC(=O)[N-]CNC(=O)OCC(N)=O, 79.2
CC(=O)NC[N]C(=O)OCC(N)=O: CC(=O)NC[N-]C(=O)OCC(N)=O, 80.9
CC(=O)NCNC(=O)O[CH]C(N)=O: CC(=O)NCNC(=O)O[CH-]C(N)=O, 51.7
CC(=O)NCNC(=O)OCC([NH])=O: CC(=O)NCNC(=O)OCC([NH-])=O, 88.7
[CH2]C(=O)NCNC(=O)OCC=O: [CH2-]C(=O)NCNC(=O)OCC=O, 48.9
CC(=O)[N]CNC(=O)OCC=O: CC(=O)[N-]CNC(=O)OCC=O, 78.2
CC(=O)NC[N]C(=O)OCC=O: CC(=O)NC[N-]C(=O)OCC=O, 80.5
CC(=O)NCNC(=O)O[CH]C=O: CC(=O)NCNC(=O)O[CH-]C=O, 65.5
[CH2]C(=O)NCNC(=O)OCCN: [CH2-]C(=O)NCNC(=O)OCCN, 44.2
CC(=O)[N]CNC(=O)OCCN: CC(=O)[N-]CNC(=O)OCCN, 73.5
CC(=O)NC[N]C(=O)OCCN: CC(=O)NC[N-]C(=O)OCCN, 73.7
[CH2]C(=O)NCNC(=O)OCN(C)C: [CH2-]C(=O)NCNC(=O)OCN(C)C, 45.1
CC(=O)[N]CNC(=O)OCN(C)C: CC(=O)[N-]CNC(=O)OCN(C)C, 74.7
CC(=O)NC[N]C(=O)OCN(C)C: CC(=O)NC[N-]C(=O)OCN(C)C, 73.5
[CH2]C(=O)NCOC(=O)NCBr: [CH2-]C(=O)NCOC(=O)NCBr, 46.1
CC(=O)[N]COC(=O)NCBr: CC(=O)[N-]COC(=O)NCBr, 76.7
[CH2]C(=O)NCOC(=O)NCC(F)(F)F: [CH2-]C(=O)NCOC(=O)NCC(F)(F)F, 46.2
CC(=O)[N]COC(=O)NCC(F)(F)F: CC(=O)[N-]COC(=O)NCC(F)(F)F, 75.3
CC(=O)NCOC(=O)[N]CC(F)(F)F: CC(=O)NCOC(=O)[N-]CC(F)(F)F, 83.3